# Calculated bond strengths (gas phase, 298.15 K, ±2 kJ/mol)

## NCC1CCCC1C=O

{"bond": "N-H", "radicals_formed": "[NH]CC1CCCC1C=O + hydrogen atom, [H]", "bond_dissociation_enthalpy_kj_per_mol": 418}
{"bond": "C-H", "radicals_formed": "NCC1C[CH]CC1C=O + hydrogen atom, [H]", "bond_dissociation_enthalpy_kj_per_mol": 410}
{"bond": "C-H", "radicals_formed": "NCC1[CH]CCC1C=O + hydrogen atom, [H]", "bond_dissociation_enthalpy_kj_per_mol": 407}
{"bond": "C-H", "radicals_formed": "NCC1CC[CH]C1C=O + hydrogen atom, [H]", "bond_dissociation_enthalpy_kj_per_mol": 406}
{"bond": "C-H", "radicals_formed": "NC[C]1CCCC1C=O + hydrogen atom, [H]", "bond_dissociation_enthalpy_kj_per_mol": 400}
{"bond": "C-H", "radicals_formed": "N[CH]C1CCCC1C=O + hydrogen atom, [H]", "bond_dissociation_enthalpy_kj_per_mol": 383}
{"bond": "C-H", "radicals_formed": "NCC1CCCC1[C]=O + hydrogen atom, [H]", "bond_dissociation_enthalpy_kj_per_mol": 374}
{"bond": "C-N", "radicals_formed": "amino radical, [NH2] + [CH2]C1CCCC1C=O", "bond_dissociation_enthalpy_kj_per_mol": 365}
{"bond": "C-H", "radicals_formed": "NCC1CCC[C]1C=O + hydrogen atom, [H]", "bond_dissociation_enthalpy_kj_per_mol": 361}
{"bond": "C-C", "radicals_formed": "NCC1[CH]CCC1 + formyl radical, [CH]=O", "bond_dissociation_enthalpy_kj_per_mol": 343}
{"bond": "C-C", "radicals_formed": "[CH2]N + O=CC1[CH]CCC1", "bond_dissociation_enthalpy_kj_per_mol": 336}

## NCC1CCCC1CN

{"bond": "N-H", "radicals_formed": "[NH]CC1CCCC1CN + hydrogen atom, [H]", "bond_dissociation_enthalpy_kj_per_mol": 418}
{"bond": "C-H", "radicals_formed": "NCC1[CH]CCC1CN + hydrogen atom, [H]", "bond_dissociation_enthalpy_kj_per_mol": 407}
{"bond": "C-H", "radicals_formed": "NCC1C[CH]CC1CN + hydrogen atom, [H]", "bond_dissociation_enthalpy_kj_per_mol": 404}
{"bond": "C-H", "radicals_formed": "NC[C]1CCCC1CN + hydrogen atom, [H]", "bond_dissociation_enthalpy_kj_per_mol": 398}
{"bond": "C-H", "radicals_formed": "N[CH]C1CCCC1CN + hydrogen atom, [H]", "bond_dissociation_enthalpy_kj_per_mol": 379}
{"bond": "C-N", "radicals_formed": "amino radical, [NH2] + [CH2]C1CCCC1CN", "bond_dissociation_enthalpy_kj_per_mol": 358}
{"bond": "C-C", "radicals_formed": "[CH2]N + NCC1[CH]CCC1", "bond_dissociation_enthalpy_kj_per_mol": 332}

## NCC1CCCC1Cc1ccccc1

{"bond": "C-H", "radicals_formed": "NCC1CCCC1Cc1cc[c]cc1 + hydrogen atom, [H]", "bond_dissociation_enthalpy_kj_per_mol": 473}
{"bond": "C-H", "radicals_formed": "NCC1CCCC1Cc1c[c]ccc1 + hydrogen atom, [H]", "bond_dissociation_enthalpy_kj_per_mol": 471}
{"bond": "C-H", "radicals_formed": "NCC1CCCC1Cc1[c]cccc1 + hydrogen atom, [H]", "bond_dissociation_enthalpy_kj_per_mol": 470}
{"bond": "C-C", "radicals_formed": "[CH2]C1CCCC1CN + phenyl radical, [c]1ccccc1", "bond_dissociation_enthalpy_kj_per_mol": 433}
{"bond": "N-H", "radicals_formed": "[NH]CC1CCCC1Cc1ccccc1 + hydrogen atom, [H]", "bond_dissociation_enthalpy_kj_per_mol": 415}
{"bond": "C-H", "radicals_formed": "NCC1CC[CH]C1Cc1ccccc1 + hydrogen atom, [H]", "bond_dissociation_enthalpy_kj_per_mol": 407}
{"bond": "C-H", "radicals_formed": "NCC1C[CH]CC1Cc1ccccc1 + hydrogen atom, [H]", "bond_dissociation_enthalpy_kj_per_mol": 405}
{"bond": "C-H", "radicals_formed": "NCC1[CH]CCC1Cc1ccccc1 + hydrogen atom, [H]", "bond_dissociation_enthalpy_kj_per_mol": 405}
{"bond": "C-H", "radicals_formed": "NC[C]1CCCC1Cc1ccccc1 + hydrogen atom, [H]", "bond_dissociation_enthalpy_kj_per_mol": 402}
{"bond": "C-H", "radicals_formed": "NCC1CCC[C]1Cc1ccccc1 + hydrogen atom, [H]", "bond_dissociation_enthalpy_kj_per_mol": 400}
{"bond": "C-H", "radicals_formed": "N[CH]C1CCCC1Cc1ccccc1 + hydrogen atom, [H]", "bond_dissociation_enthalpy_kj_per_mol": 387}
{"bond": "C-H", "radicals_formed": "NCC1CCCC1[CH]c1ccccc1 + hydrogen atom, [H]", "bond_dissociation_enthalpy_kj_per_mol": 372}
{"bond": "C-N", "radicals_formed": "amino radical, [NH2] + [CH2]C1CCCC1Cc1ccccc1", "bond_dissociation_enthalpy_kj_per_mol": 359}
{"bond": "C-C", "radicals_formed": "[CH2]N + [CH]1CCCC1Cc1ccccc1", "bond_dissociation_enthalpy_kj_per_mol": 336}
{"bond": "C-C", "radicals_formed": "NCC1[CH]CCC1 + benzyl radical, [CH2]c1ccccc1", "bond_dissociation_enthalpy_kj_per_mol": 316}

## NCC1CCCC1F

{"bond": "C-F", "radicals_formed": "NCC1[CH]CCC1 + fluorine atom, [F]", "bond_dissociation_enthalpy_kj_per_mol": 473}
{"bond": "N-H", "radicals_formed": "[NH]CC1CCCC1F + hydrogen atom, [H]", "bond_dissociation_enthalpy_kj_per_mol": 419}
{"bond": "C-H", "radicals_formed": "NCC1CCC[C]1F + hydrogen atom, [H]", "bond_dissociation_enthalpy_kj_per_mol": 412}
{"bond": "C-H", "radicals_formed": "NCC1CC[CH]C1F + hydrogen atom, [H]", "bond_dissociation_enthalpy_kj_per_mol": 406}
{"bond": "C-H", "radicals_formed": "NCC1[CH]CCC1F + hydrogen atom, [H]", "bond_dissociation_enthalpy_kj_per_mol": 405}
{"bond": "C-H", "radicals_formed": "NCC1C[CH]CC1F + hydrogen atom, [H]", "bond_dissociation_enthalpy_kj_per_mol": 404}
{"bond": "C-H", "radicals_formed": "NC[C]1CCCC1F + hydrogen atom, [H]", "bond_dissociation_enthalpy_kj_per_mol": 400}
{"bond": "C-H", "radicals_formed": "N[CH]C1CCCC1F + hydrogen atom, [H]", "bond_dissociation_enthalpy_kj_per_mol": 385}
{"bond": "C-N", "radicals_formed": "amino radical, [NH2] + [CH2]C1CCCC1F", "bond_dissociation_enthalpy_kj_per_mol": 359}
{"bond": "C-C", "radicals_formed": "[CH2]N + FC1[CH]CCC1", "bond_dissociation_enthalpy_kj_per_mol": 334}